# Bond lengths and angles, computed (gas phase, atoms numbered as in the SMILES, hydrogens last)

## C[C@@H](OCNC(=O)N[C@H]1CN1)Oc1nc(CNN)no1

bond: length (Å)
- C1-C2: 1.500
- C2-O3: 1.380
- O3-C4: 1.426
- C4-N5: 1.428
- N5-C6: 1.372
- C6=O7: 1.224
- C6-N8: 1.372
- N8-C9: 1.426
- C9-C10: 1.470
- C10-N11: 1.475
- C2-O12: 1.460
- O12-C13: 1.309
- C13:N14: 1.301
- N14:C15: 1.376
- C15-C16: 1.488
- C16-N17: 1.461
- N17-N18: 1.428
- C15:N19: 1.301
- N19:O20: 1.413
- N11-C9: 1.471
- O20:C13: 1.327
- C1-H21: 1.087
- C1-H22: 1.087
- C1-H23: 1.087
- C2-H24: 1.088
- C4-H25: 1.086
- C4-H26: 1.087
- N5-H27: 1.005
- N8-H28: 1.009
- C9-H29: 1.083
- C10-H30: 1.080
- C10-H31: 1.081
- N11-H32: 1.020
- C16-H33: 1.091
- C16-H34: 1.096
- N17-H35: 1.011
- N18-H36: 1.018
- N18-H37: 1.019

angle: value (degrees)
- C1-C2-O3: 108.9
- C1-C2-O12: 108.4
- O3-C2-O12: 107.7
- C2-O3-C4: 115.4
- O3-C4-N5: 112.5
- C4-N5-C6: 122.3
- N5-C6-O7: 122.7
- N5-C6-N8: 114.8
- O7-C6-N8: 122.5
- C6-N8-C9: 121.2
- N8-C9-C10: 118.7
- N8-C9-N11: 119.6
- C10-C9-N11: 60.2
- C9-C10-N11: 59.9

## C[C@@H](OCOC(=O)c1cc(S)n[nH]1)OC(F)(F)F

bond: length (Å)
- C1-C2: 1.500
- C2-O3: 1.393
- O3-C4: 1.384
- C4-O5: 1.439
- O5-C6: 1.338
- C6=O7: 1.208
- C6-C8: 1.464
- C8:C9: 1.380
- C9:C10: 1.408
- C10-S11: 1.750
- C10:N12: 1.334
- N12:N13: 1.339
- C2-O14: 1.446
- O14-C15: 1.338
- C15-F16: 1.342
- C15-F17: 1.338
- C15-F18: 1.318
- N13:C8: 1.349
- C1-H19: 1.087
- C1-H20: 1.087
- C1-H21: 1.087
- C2-H22: 1.090
- C4-H23: 1.088
- C4-H24: 1.085
- C9-H25: 1.074
- S11-H26: 1.337
- N13-H27: 1.005

angle: value (degrees)
- C1-C2-O3: 108.1
- C1-C2-O14: 109.2
- O3-C2-O14: 107.8
- C2-O3-C4: 114.9
- O3-C4-O5: 107.4
- C4-O5-C6: 114.2
- O5-C6-O7: 124.4
- O5-C6-C8: 112.1
- O7-C6-C8: 123.5
- C6-C8-C9: 133.7
- C6-C8-N13: 119.5
- C9-C8-N13: 106.9
- C8-C9-C10: 103.9
- C9-C10-S11: 126.2

## C[C@@H](OCOc1cnns1)N(C)C

bond: length (Å)
- C1-C2: 1.515
- C2-O3: 1.433
- O3-C4: 1.384
- C4-O5: 1.429
- O5-C6: 1.343
- C6:C7: 1.371
- C7:N8: 1.358
- N8:N9: 1.287
- N9:S10: 1.692
- C2-N11: 1.445
- N11-C12: 1.450
- N11-C13: 1.453
- S10:C6: 1.711
- C1-H14: 1.089
- C1-H15: 1.088
- C1-H16: 1.088
- C2-H17: 1.093
- C4-H18: 1.086
- C4-H19: 1.089
- C7-H20: 1.077
- C12-H21: 1.099
- C12-H22: 1.089
- C12-H23: 1.089
- C13-H24: 1.088
- C13-H25: 1.089
- C13-H26: 1.098

angle: value (degrees)
- C1-C2-O3: 105.3
- C1-C2-N11: 116.9
- O3-C2-N11: 109.3
- C2-O3-C4: 113.9
- O3-C4-O5: 112.1
- C4-O5-C6: 116.0
- O5-C6-C7: 124.3
- O5-C6-S10: 127.9
- C7-C6-S10: 107.7
- C6-C7-N8: 114.0
- C7-N8-N9: 114.4
- N8-N9-S10: 111.7
- N9-S10-C6: 92.1
- C2-N11-C12: 112.5

## C[C@@H](OCc1cncnc1O)[C@@H]1CCCS[C@@H]2NC[C@@H](O)[C@H]12

bond: length (Å)
- C1-C2: 1.523
- C2-O3: 1.433
- O3-C4: 1.420
- C4-C5: 1.503
- C5:C6: 1.382
- C6:N7: 1.342
- N7:C8: 1.325
- C8:N9: 1.338
- N9:C10: 1.320
- C10-O11: 1.340
- C2-C12: 1.530
- C12-C13: 1.540
- C13-C14: 1.526
- C14-C15: 1.520
- C15-S16: 1.810
- S16-C17: 1.808
- C17-N18: 1.456
- N18-C19: 1.458
- C19-C20: 1.521
- C20-O21: 1.411
- C20-C22: 1.548
- C10:C5: 1.400
- C22-C12: 1.531
- C22-C17: 1.555
- C1-H23: 1.089
- C1-H24: 1.088
- C1-H25: 1.089
- C2-H26: 1.098
- C4-H27: 1.088
- C4-H28: 1.092
- C6-H29: 1.084
- C8-H30: 1.081
- O11-H31: 0.966
- C12-H32: 1.095
- C13-H33: 1.089
- C13-H34: 1.091
- C14-H35: 1.093
- C14-H36: 1.094
- C15-H37: 1.090
- C15-H38: 1.090
- C17-H39: 1.098
- N18-H40: 1.011
- C19-H41: 1.088
- C19-H42: 1.098
- C20-H43: 1.090
- O21-H44: 0.962
- C22-H45: 1.093

angle: value (degrees)
- C1-C2-O3: 112.7
- C1-C2-C12: 111.4
- O3-C2-C12: 108.2
- C2-O3-C4: 115.7
- O3-C4-C5: 113.7
- C4-C5-C6: 123.7
- C4-C5-C10: 121.9
- C6-C5-C10: 114.3
- C5-C6-N7: 124.0
- C6-N7-C8: 115.2
- N7-C8-N9: 126.9
- C8-N9-C10: 115.9
- N9-C10-O11: 118.1
- N9-C10-C5: 123.6

## C[C@@H](OCc1cncnc1O)[C@@H]1CCCS[C@@H]2NC[C@H](O)[C@H]12

bond: length (Å)
- C1-C2: 1.519
- C2-O3: 1.437
- O3-C4: 1.426
- C4-C5: 1.498
- C5:C6: 1.381
- C6:N7: 1.342
- N7:C8: 1.325
- C8:N9: 1.338
- N9:C10: 1.321
- C10-O11: 1.335
- C2-C12: 1.532
- C12-C13: 1.543
- C13-C14: 1.524
- C14-C15: 1.519
- C15-S16: 1.809
- S16-C17: 1.805
- C17-N18: 1.452
- N18-C19: 1.459
- C19-C20: 1.524
- C20-O21: 1.411
- C20-C22: 1.562
- C10:C5: 1.402
- C22-C12: 1.536
- C22-C17: 1.555
- C1-H23: 1.089
- C1-H24: 1.089
- C1-H25: 1.089
- C2-H26: 1.097
- C4-H27: 1.087
- C4-H28: 1.092
- C6-H29: 1.084
- C8-H30: 1.082
- O11-H31: 0.965
- C12-H32: 1.095
- C13-H33: 1.091
- C13-H34: 1.088
- C14-H35: 1.094
- C14-H36: 1.093
- C15-H37: 1.090
- C15-H38: 1.090
- C17-H39: 1.100
- N18-H40: 1.012
- C19-H41: 1.087
- C19-H42: 1.099
- C20-H43: 1.095
- O21-H44: 0.967
- C22-H45: 1.094

angle: value (degrees)
- C1-C2-O3: 109.4
- C1-C2-C12: 112.0
- O3-C2-C12: 109.9
- C2-O3-C4: 113.6
- O3-C4-C5: 110.7
- C4-C5-C6: 123.9
- C4-C5-C10: 121.2
- C6-C5-C10: 114.8
- C5-C6-N7: 123.8
- C6-N7-C8: 115.1
- N7-C8-N9: 127.2
- C8-N9-C10: 116.0
- N9-C10-O11: 118.4
- N9-C10-C5: 123.1

## C[C@@H](OCc1ncc[nH]1)C1CC[C@@H]2CC[C@H]2CC1

bond: length (Å)
- C1-C2: 1.515
- C2-O3: 1.431
- O3-C4: 1.415
- C4-C5: 1.494
- C5:N6: 1.313
- N6:C7: 1.379
- C7:C8: 1.366
- C8:N9: 1.375
- C2-C10: 1.534
- C10-C11: 1.536
- C11-C12: 1.529
- C12-C13: 1.512
- C13-C14: 1.545
- C14-C15: 1.547
- C15-C16: 1.543
- C16-C17: 1.517
- C17-C18: 1.536
- N9:C5: 1.358
- C18-C10: 1.541
- C16-C13: 1.542
- C1-H19: 1.088
- C1-H20: 1.089
- C1-H21: 1.089
- C2-H22: 1.097
- C4-H23: 1.090
- C4-H24: 1.091
- C7-H25: 1.075
- C8-H26: 1.074
- N9-H27: 1.004
- C10-H28: 1.095
- C11-H29: 1.092
- C11-H30: 1.094
- C12-H31: 1.095
- C12-H32: 1.093
- C13-H33: 1.095
- C14-H34: 1.091
- C14-H35: 1.088
- C15-H36: 1.088
- C15-H37: 1.091
- C16-H38: 1.094
- C17-H39: 1.093
- C17-H40: 1.092
- C18-H41: 1.093
- C18-H42: 1.094

angle: value (degrees)
- C1-C2-O3: 106.2
- C1-C2-C10: 113.9
- O3-C2-C10: 111.3
- C2-O3-C4: 113.4
- O3-C4-C5: 111.3
- C4-C5-N6: 126.7
- C4-C5-N9: 121.6
- N6-C5-N9: 111.7
- C5-N6-C7: 105.2
- N6-C7-C8: 110.5
- C7-C8-N9: 105.2
- C8-N9-C5: 107.4
- C2-C10-C11: 111.0
- C2-C10-C18: 109.7